**Bond dissociation enthalpies (calculated, gas phase, 298.15 K, some bonds left out, ±0.5 kcal/mol)**

CC(=O)NC1CCCC(C(C)C)N1:

bond: radicals formed | bond dissociation enthalpy (kcal/mol)
N-H: CC(=O)[N]C1CCCC(C(C)C)N1 + [H] | 107.1
C-H: [CH2]C(C)C1CCCC(NC(C)=O)N1 + [H] | 101.1
C-H: CC(=O)NC1[CH]CCC(C(C)C)N1 + [H] | 100.8
C-H: CC(=O)NC1CC[CH]C(C(C)C)N1 + [H] | 99.9
C-H: [CH2]C(=O)NC1CCCC(C(C)C)N1 + [H] | 98.5
C-H: CC(=O)NC1C[CH]CC(C(C)C)N1 + [H] | 98.4
C-N: C[C]=O + CC(C)C1CCCC([NH])N1 | 97.9
C-H: C[C](C)C1CCCC(NC(C)=O)N1 + [H] | 96.4
N-H: CC(=O)NC1CCCC(C(C)C)[N]1 + [H] | 94.5
C-N: CC([NH])=O + CC(C)C1CCC[CH]N1 | 92.9
C-H: CC(=O)NC1CCC[C](C(C)C)N1 + [H] | 90.9
C-H: CC(=O)N[C]1CCCC(C(C)C)N1 + [H] | 89.4
C-C: C[CH]C1CCCC(NC(C)=O)N1 + [CH3] | 88.4
C-C: [CH3] + CC(C)C1CCCC(N[C]=O)N1 | 87.9
C-C: CC(=O)NC1CCC[CH]N1 + C[CH]C | 81.9

COOc1ccc(SC)cc1:

C-H: COOc1[c]cc(SC)cc1 + [H] | 114.6
C-H: COOc1c[c]c(SC)cc1 + [H] | 112.3
C-H: [CH2]Sc1ccc(OOC)cc1 + [H] | 93.4
C-S: COOc1cc[c]cc1 + C[S] | 86.5
C-O: CO[O] + CSc1cc[c]cc1 | 82.6
C-O: [CH3] + CSc1ccc(O[O])cc1 | 67.3
C-S: COOc1ccc([S])cc1 + [CH3] | 64.8
O-O: C[O] + CSc1ccc([O])cc1 | 13.0

CC(C)C(O)C(=O)OCCN:

O-H: CC(C)C([O])C(=O)OCCN + [H] | 110.3
C-H: [CH2]C(C)C(O)C(=O)OCCN + [H] | 102.6
C-O: CC(C)C(O)[C]=O + NCC[O] | 101.8
N-H: CC(C)C(O)C(=O)OCC[NH] + [H] | 100.7
C-H: CC(C)C(O)C(=O)O[CH]CN + [H] | 100.1
C-H: C[C](C)C(O)C(=O)OCCN + [H] | 97.9
C-O: CC(C)C(O)C([O])=O + [CH2]CN | 93.2
C-O: CC(C)[CH]C(=O)OCCN + [OH] | 91.4
C-C: CC(C)[CH]O + NCCO[C]=O | 91.2
C-C: [CH3] + C[CH]C(O)C(=O)OCCN | 89.9
C-H: CC(C)C(O)C(=O)OC[CH]N + [H] | 89.2
C-N: [CH2]COC(=O)C(O)C(C)C + [NH2] | 87.2
C-H: CC(C)[C](O)C(=O)OCCN + [H] | 83.8
C-C: [CH2]OC(=O)C(O)C(C)C + [CH2]N | 83.7
C-C: C[CH]C + NCCOC(=O)[CH]O | 75.2

CC(=O)c1nc(S(C)(=O)=O)c[nH]1:

C-H: CC(=O)c1nc(S(C)(=O)=O)[c][nH]1 + [H] | 122.9
C-C: C[C]=O + CS(=O)(=O)c1c[nH][c]n1 | 106.7
N-H: CC(=O)C1=NC(S(C)(=O)=O)=C[N]1 + [H] | 105.0
C-H: [CH2]S(=O)(=O)c1c[nH]c(C(C)=O)n1 + [H] | 104.8
C-H: [CH2]C(=O)c1nc(S(C)(=O)=O)c[nH]1 + [H] | 95.7
C-C: [CH3] + CS(=O)(=O)c1c[nH]c([C]=O)n1 | 91.5
C-S: CC(=O)c1n[c]c[nH]1 + C[S](=O)=O | 86.2
C-S: CC(=O)c1nc([S](=O)=O)c[nH]1 + [CH3] | 73.6